**Computed isomers (isolated molecules, 298.15 K)**

C13H23N5O3S (±0.3 kcal/mol):

| isomer | enthalpy above the lowest of these (kcal/mol) |
| --- | --- |
| CSCc1ccncc1N[C@@H]1N[C@@](N)([C@H](C)NO)[C@H](CO)O1 | 2.1 |
| CSCc1ccncc1N[C@@H]1N[C@@](N)([C@@H](C)NO)[C@H](CO)O1 | 1.6 |
| CSCc1ccncc1N[C@@H]1N[C@@](N)([C@H](C)NO)[C@@H](CO)O1 | 0.6 |
| CSCc1ccncc1N[C@@H]1N[C@](N)([C@@H](C)NO)[C@@H](CO)O1 | 0.0 |

C13H29N3Si (±0.3 kcal/mol):

| isomer | enthalpy above the lowest of these (kcal/mol) |
| --- | --- |
| CN[C@@H]1C[C@@H]2CCN[C@@H]([Si](C)(C)C)[C@@H]2CCN1 | 3.5 |
| CN[C@@H]1C[C@@H]2CCN[C@@H]([Si](C)(C)C)[C@H]2CCN1 | 2.5 |
| CN[C@@H]1C[C@@H]2CCN[C@H]([Si](C)(C)C)[C@@H]2CCN1 | 2.4 |
| CN[C@@H]1C[C@@H]2CCN[C@H]([Si](C)(C)C)[C@H]2CCN1 | 0.0 |

C5H4F3NO2S (±0.5 kcal/mol):

| isomer | enthalpy above the lowest of these (kcal/mol) |
| --- | --- |
| C[S@@](=O)c1cc(C(F)(F)F)on1 | 33.8 |
| N#CCOC(=S)COC(F)(F)F | 0.0 |

C14H22N2O2Si (±0.3 kcal/mol):

| isomer | enthalpy above the lowest of these (kcal/mol) |
| --- | --- |
| COc1cnc2c(c1)[C@@H](C(N)=O)C[C@@H]([Si](C)(C)C)C2 | 1.1 |
| COc1cnc2c(c1)[C@@H](C(N)=O)C[C@H]([Si](C)(C)C)C2 | 0.0 |

C7H12N2 (±0.19 kcal/mol):

| isomer | enthalpy above the lowest of these (kcal/mol) |
| --- | --- |
| CC#CC/C(CN)=N/C | 1.8 |
| CC#CC/C(CN)=N\C | 0.0 |

C8H12O4 (±0.5 kcal/mol):

| isomer | enthalpy above the lowest of these (kcal/mol) |
| --- | --- |
| COC/C=C/[C@@H](C=O)OC(C)=O | 27.2 |
| COC[C@@H](C=O)/C=C/CC(=O)O | 18.8 |
| CO/C=C/C(=O)OCCC(C)=O | 13.0 |
| CC(=O)CCOC(=O)/C=C/CO | 9.5 |
| O=C[C@@H](/C=C/CC(=O)O)CCO | 7.9 |
| CCCOC(=O)/C=C/C(=O)OC | 0.0 |